## Proton affinities of C#CC=CC(CF)OC=C, computed (isolated molecules, 298.15 K, ±0.5 kcal/mol)

{"ion_formed": "C#CC=CC(CF)[OH+]C=C", "atom": "O", "proton_affinity_kcal_per_mol": 188.8}